Electron affinities of radicals, computed (gas phase, 298.15 K, ±0.02 eV)

radical,anion,electron affinity (eV)
[CH2]S(=O)C1COC1=O,[CH2-]S(=O)C1COC1=O,2.300
CS(=O)[C]1COC1=O,CS(=O)[C-]1COC1=O,2.857